## Isomers of C3H4N6O2, computed (isolated molecules, 298.15 K, ±2 kJ/mol)

isomer: relative enthalpy (kJ/mol)
NC(=O)O/N=C/n1ncnn1: 0
NC(=O)c1nnn(/C=N\O)n1: 9